Enthalpies of isomers, computed (isolated molecules, 298.15 K, machine-learned potential, ±0.2 kcal/mol):

**C9H9FO2**

| isomer | enthalpy above the lowest of these (kcal/mol) |
| --- | --- |
| O=C[C@@H](/C=C\CF)c1ccco1 | 1.2 |
| O=C[C@@H](/C=C/CF)c1ccco1 | 0.0 |

**C9H15ClN2O5**

| isomer | enthalpy above the lowest of these (kcal/mol) |
| --- | --- |
| O=[N+]([O-])[C@@H]1[C@@H]2[C@@H](OCCCOCO)CN[C@@]21Cl | 0.6 |
| O=[N+]([O-])[C@@H]1[C@@H]2[C@H](OCCCOCO)CN[C@@]21Cl | 0.0 |

**C2H4BrClS**

| isomer | enthalpy above the lowest of these (kcal/mol) |
| --- | --- |
| ClCSCBr | 2.2 |
| SC[C@@H](Cl)Br | 0.0 |